**Calculated deprotonation enthalpies of CN(C)C1(NCC2CCCC(C(=O)O)(N(C)C)C2)CCCO1 (isolated molecules, 298.15 K, ±0.03 eV)**

| ion formed | atom | deprotonation enthalpy (eV) |
| --- | --- | --- |
| CN(C)C1(NCC2CCCC(C(=O)[O-])(N(C)C)C2)CCCO1 | O | 14.504 |
| CN(C)C1([N-]CC2CCCC(C(=O)O)(N(C)C)C2)CCCO1 | N | 16.059 |